Relaxed molecules: calculated positions (bohr); atoms in no particular order

C1: at (1.499, 0.437, 3.407)
H2: at (2.373, -0.460, -1.977)
C3: at (-0.486, 4.487, 2.382)
O4: at (0.379, -6.909, -7.879)
C5: at (-3.679, 8.125, 2.241)
C6: at (0.618, -7.513, -1.206)
H7: at (2.083, 1.257, 5.192)
H8: at (3.171, -2.974, 4.447)
H9: at (0.233, 9.560, 1.813)
O10: at (-0.247, -10.174, -5.491)
H11: at (-0.899, 1.250, 0.142)
C12: at (1.669, -3.459, 0.670)
H13: at (-2.884, 5.375, -0.809)
C14: at (1.363, -3.869, -3.886)
C15: at (-0.032, 2.055, 1.814)
H16: at (-5.528, 8.513, 1.475)
C17: at (-1.417, 8.962, 0.771)
N18: at (0.258, -7.944, -5.815)
H19: at (-1.717, 9.929, -0.998)
C20: at (1.827, -2.415, -1.756)
H21: at (1.494, -3.090, -5.764)
C22: at (-2.080, 6.187, 0.883)
H23: at (0.156, -9.492, -1.048)
H24: at (1.004, -6.873, 2.762)
H25: at (0.370, 5.289, 4.069)
C26: at (0.750, -6.396, -3.573)
H27: at (-3.563, 8.158, 4.277)
C28: at (1.095, -6.033, 0.901)
C29: at (2.177, -1.976, 2.961)

Bonds of each atom but hydrogen, with their lengths:
C1: H7 2.049, C15 2.739, C29 2.546
C3: C15 2.538, C22 2.771, H25 2.055
O4: N18 2.312
C5: H16 2.039, C17 2.825, C22 2.856, H27 2.040
C6: H23 2.038, C26 2.621, C28 2.619
O10: N18 2.309
C12: C20 2.646, C28 2.647, C29 2.776
C14: C20 2.620, H21 2.037, C26 2.619
C15: C1 2.739, C3 2.538, H11 2.048
C17: C5 2.825, H9 2.041, H19 2.038, C22 2.855
N18: O4 2.312, O10 2.309, C26 2.769
C20: H2 2.042, C12 2.646, C14 2.620
C22: C3 2.771, C5 2.856, H13 2.042, C17 2.855
C26: C6 2.621, C14 2.619, N18 2.769
C28: C6 2.619, C12 2.647, H24 2.044
C29: C1 2.546, H8 2.047, C12 2.776

Double bonds: C1=C29, C3=C15, O10=N18
Aromatic bonds: C6:C26, C6:C28, C12:C20, C12:C28, C14:C20, C14:C26

SMILES: O=[N+]([O-])c1ccc(/C=C\C=C\C2CC2)cc1

Atoms in the order of the SMILES: O10, N18, O4, C26, C14, C20, C12, C29, C1, C15, C3, C22, C17, C5, C28, C6

F1: at (-0.966, -4.437, -7.216)
H2: at (0.507, 4.923, 0.085)
O3: at (0.533, 3.023, 3.484)
H4: at (-1.538, 1.489, -2.217)
O5: at (-1.080, -2.948, -3.430)
C6: at (0.651, 2.991, 0.822)
F7: at (-2.970, -6.579, -4.390)
H8: at (2.466, 2.204, 0.205)
H9: at (2.542, 6.360, 3.864)
C10: at (-0.986, -5.077, -4.808)
H11: at (-3.278, 2.209, 0.529)
H12: at (2.316, 4.387, 6.573)
F13: at (1.076, -6.446, -4.324)
C14: at (2.551, 4.404, 4.535)
C15: at (-1.317, -1.291, 0.694)
H16: at (-0.953, -5.206, -0.175)
C17: at (-1.515, 1.393, -0.162)
H18: at (4.370, 3.548, 4.048)
H19: at (-1.301, -1.662, 2.701)
C20: at (-1.110, -3.278, -0.818)

Bonds of each atom but hydrogen, with their lengths:
F1: C10 2.492
O3: C6 2.665, C14 2.662
O5: C10 2.538, C20 2.633
C6: H2 2.073, O3 2.665, H8 2.072, C17 2.866
F7: C10 2.523
C10: F1 2.492, O5 2.538, F7 2.523, F13 2.522
F13: C10 2.522
C14: O3 2.662, H9 2.068, H12 2.052, H18 2.068
C15: C17 2.824, H19 2.041, C20 2.505
C17: H4 2.057, C6 2.866, H11 2.062, C15 2.824
C20: O5 2.633, C15 2.505, H16 2.038

Double bond: C15=C20

SMILES: COCC/C=C\OC(F)(F)F

Atoms in the order of the SMILES: C14, O3, C6, C17, C15, C20, O5, C10, F7, F1, F13

H1: at (3.889, -1.808, 4.342)
H2: at (4.583, -0.692, 1.284)
C3: at (3.079, -0.882, 2.689)
H4: at (-6.138, -1.884, -3.316)
H5: at (-0.879, -5.584, 1.983)
H6: at (0.777, 0.943, -6.383)
C7: at (-0.285, -1.799, -0.678)
C8: at (4.320, 3.388, 4.281)
C9: at (0.996, -0.613, -2.655)
H10: at (2.995, -0.219, -2.487)
H11: at (5.741, 3.589, 2.801)
H12: at (-1.517, 0.462, 4.826)
H13: at (-0.596, 3.468, 5.941)
H14: at (-3.919, -3.087, 0.585)
C15: at (-2.872, -2.240, -0.955)
C16: at (-0.260, 0.046, -4.865)
C17: at (-2.838, -0.414, -5.152)
C18: at (1.044, -2.586, 1.674)
C19: at (-4.183, 0.267, -7.556)
H20: at (3.680, 5.270, 4.814)
H21: at (5.235, 2.541, 5.925)
C22: at (-4.126, -1.550, -3.155)
C23: at (0.092, 1.591, 5.442)
H24: at (1.288, 2.623, 1.723)
H25: at (-3.318, 1.903, -8.453)
N26: at (0.508, -4.603, 2.896)
H27: at (0.855, 0.712, 7.144)
H28: at (-4.109, -1.295, -8.900)
C29: at (2.119, 1.755, 3.406)
H30: at (-6.165, 0.691, -7.202)

Bonds of each atom but hydrogen, with their lengths:
C3: H1 2.061, H2 2.067, C18 2.842, C29 2.896
C7: C9 2.637, C15 2.639, C18 2.814
C8: H11 2.062, H20 2.058, H21 2.063, C29 2.877
C9: C7 2.637, H10 2.044, C16 2.626
C15: C7 2.639, H14 2.046, C22 2.625
C16: H6 2.046, C9 2.626, C17 2.634
C17: C16 2.634, C19 2.838, C22 2.634
C18: C3 2.842, C7 2.814, N26 2.418
C19: C17 2.838, H25 2.057, H28 2.062, H30 2.058
C22: H4 2.046, C15 2.625, C17 2.634
C23: H12 2.060, H13 2.060, H27 2.062, C29 2.878
N26: H5 1.929, C18 2.418
C29: C3 2.896, C8 2.877, C23 2.878, H24 2.068

Double bond: C18=N26
Aromatic bonds: C7:C9, C7:C15, C9:C16, C15:C22, C16:C17, C17:C22

SMILES: Cc1ccc(C(=N)CC(C)C)cc1

Atoms in the order of the SMILES: C19, C17, C22, C15, C7, C18, N26, C3, C29, C23, C8, C9, C16